Bond lengths and angles, computed (gas phase, atoms numbered as in the SMILES, hydrogens last)

Nc1ccc([C@H]2CC[C@H](c3ccco3)C2)cc1

bond: length (Å)
N1-C2: 1.400
C2:C3: 1.393
C3:C4: 1.390
C4:C5: 1.393
C5-C6: 1.504
C6-C7: 1.532
C7-C8: 1.523
C8-C9: 1.545
C9-C10: 1.483
C10:C11: 1.357
C11:C12: 1.434
C12:C13: 1.353
C13:O14: 1.362
C9-C15: 1.555
C5:C16: 1.397
C16:C17: 1.387
C17:C2: 1.397
C15-C6: 1.541
O14:C10: 1.366
N1-H18: 1.007
N1-H19: 1.006
C3-H20: 1.083
C4-H21: 1.083
C6-H22: 1.094
C7-H23: 1.093
C7-H24: 1.089
C8-H25: 1.091
C8-H26: 1.089
C9-H27: 1.091
C11-H28: 1.076
C12-H29: 1.075
C13-H30: 1.074
C15-H31: 1.090
C15-H32: 1.089
C16-H33: 1.083
C17-H34: 1.083

angle: value (degrees)
N1-C2-C3: 120.9
N1-C2-C17: 120.6
C3-C2-C17: 118.5
C2-C3-C4: 120.4
C3-C4-C5: 121.7
C4-C5-C6: 121.2
C4-C5-C16: 117.4
C6-C5-C16: 121.5
C5-C6-C7: 115.4
C5-C6-C15: 114.7
C7-C6-C15: 103.0
C6-C7-C8: 102.7
C7-C8-C9: 104.0
C8-C9-C10: 113.4

Nc1ccc([C@H]2CC[C@@H](c3ccco3)C2)cc1

bond: length (Å)
N1-C2: 1.400
C2:C3: 1.396
C3:C4: 1.387
C4:C5: 1.397
C5-C6: 1.504
C6-C7: 1.532
C7-C8: 1.527
C8-C9: 1.557
C9-C10: 1.484
C10:C11: 1.357
C11:C12: 1.434
C12:C13: 1.353
C13:O14: 1.363
C9-C15: 1.548
C5:C16: 1.393
C16:C17: 1.390
C17:C2: 1.393
C15-C6: 1.533
O14:C10: 1.366
N1-H18: 1.007
N1-H19: 1.006
C3-H20: 1.083
C4-H21: 1.083
C6-H22: 1.095
C7-H23: 1.089
C7-H24: 1.092
C8-H25: 1.091
C8-H26: 1.088
C9-H27: 1.090
C11-H28: 1.076
C12-H29: 1.075
C13-H30: 1.074
C15-H31: 1.091
C15-H32: 1.089
C16-H33: 1.083
C17-H34: 1.083

angle: value (degrees)
N1-C2-C3: 120.6
N1-C2-C17: 120.8
C3-C2-C17: 118.5
C2-C3-C4: 120.6
C3-C4-C5: 121.4
C4-C5-C6: 121.4
C4-C5-C16: 117.4
C6-C5-C16: 121.1
C5-C6-C7: 115.3
C5-C6-C15: 114.8
C7-C6-C15: 101.9
C6-C7-C8: 103.4
C7-C8-C9: 105.3
C8-C9-C10: 113.0